**Computed isomers (isolated molecules, 298.15 K)**

C15H15N7O2 (±1 kcal/mol):

isomer: relative enthalpy (kcal/mol)
CN(c1cnc(CNc2ccccc2)nn1)c1c[nH]nc1C(=O)O: 0.0
CC(C)c1cc2oncc2cc1NC(=O)NCn1nncc1C#N: 7.8
CNc1nnc(/C(O)=C/c2cnon2)nc1CNc1ccccc1: 43.0

C9H12F2N4O2S (±0.3 kcal/mol):

C[C@H](CC(F)F)[C@@]1(/C=N/c2nnno2)CSCO1: 0.0
C[C@H](CC(F)F)[C@]1(/C=N/c2nnno2)CSCO1: 0.4
C[C@H](CC(F)F)[C@@]1(/C=N\c2nnno2)CSCO1: 1.3
C[C@H](CC(F)F)[C@]1(/C=N\c2nnno2)CSCO1: 3.0

C19H21N3O (±0.3 kcal/mol):

O=C([C@H]1CC[C@H](/N=N/c2ccc[nH]2)C1)[C@@H]1CCc2ccccc21: 0.0
O=C([C@H]1CC[C@@H](/N=N/c2ccc[nH]2)C1)[C@H]1CCc2ccccc21: 0.3
O=C([C@H]1CC[C@H](/N=N/c2ccc[nH]2)C1)[C@H]1CCc2ccccc21: 0.4